Computed positions (Å) and forces (kcal/mol/Å, ±0.2), distorted molecules. Atoms in the order of the SMILES, hydrogens last

## C=CCC(=O)Cc1ccc(C)cc1

Energy above the relaxed shape: 13.4 kcal/mol

C1: at (0.184, 2.042, 3.047); force (46.7, -13.3, 34.6)
C2: at (1.386, 1.437, 2.855); force (-45.4, 23.9, -29.5)
C3: at (1.845, 1.047, 1.454); force (3.8, -7.6, 18.5)
C4: at (1.973, -0.480, 1.390); force (70.0, 4.7, -2.1)
O5: at (3.104, -1.014, 1.386); force (-56.7, 22.7, 0.7)
C6: at (0.725, -1.263, 1.336); force (-15.7, -46.8, 6.6)
C7: at (-0.054, -0.990, 0.087); force (45.1, -31.1, -38.4)
C8: at (0.558, -1.374, -1.151); force (-29.0, 22.7, 7.2)
C9: at (-0.103, -1.049, -2.336); force (0.4, -10.7, -22.7)
C10: at (-1.382, -0.433, -2.365); force (35.6, -2.8, 11.2)
C11: at (-2.055, -0.105, -3.666); force (-22.3, 62.7, 38.0)
C12: at (-1.890, -0.069, -1.125); force (-52.3, 5.2, -47.5)
C13: at (-1.283, -0.401, 0.041); force (-9.7, 29.3, 69.4)
H14: at (-0.437, 2.282, 2.235); force (-19.2, 5.2, -19.1)
H15: at (-0.088, 2.358, 4.065); force (-1.7, -4.2, -15.1)
H16: at (2.006, 1.284, 3.696); force (17.3, -8.7, 13.5)
H17: at (2.828, 1.475, 1.242); force (-3.4, -2.5, -0.5)
H18: at (1.110, 1.416, 0.733); force (2.2, -3.3, 1.1)
H19: at (1.016, -2.354, 1.405); force (-8.3, 26.4, -3.0)
H20: at (0.062, -1.051, 2.168); force (3.7, 4.7, 9.4)
H21: at (1.523, -1.863, -1.182); force (-0.4, 0.8, 2.8)
H22: at (0.364, -1.321, -3.308); force (-7.8, 3.9, 18.3)
H23: at (-1.812, -0.812, -4.381); force (8.8, -27.1, -36.1)
H24: at (-3.157, -0.059, -3.511); force (16.0, -4.7, -5.4)
H25: at (-1.768, 0.946, -3.999); force (-4.1, -31.9, 4.7)
H26: at (-2.893, 0.398, -1.152); force (15.7, -3.8, 8.9)
H27: at (-1.740, -0.042, 1.010); force (10.5, -13.7, -26.0)

## CCc1cccnc1C(=O)OC

Energy above the relaxed shape: 13.4 kcal/mol

C1: at (-1.571, -1.784, -1.384); force (-6.5, 5.6, 26.8)
C2: at (-0.743, -1.750, -0.042); force (127.5, -67.3, -175.4)
C3: at (0.504, -0.862, -0.310); force (-24.0, 1.8, 21.3)
C4: at (1.663, -1.343, -0.920); force (-6.5, -5.2, 0.2)
C5: at (2.750, -0.508, -1.116); force (-2.8, 0.7, 0.1)
C6: at (2.656, 0.808, -0.677); force (0.4, 0.0, -0.2)
N7: at (1.578, 1.295, -0.072); force (-0.1, 1.8, -0.3)
C8: at (0.530, 0.479, 0.095); force (4.5, 0.8, -1.5)
C9: at (-0.666, 1.105, 0.747); force (0.8, 1.0, 1.1)
O10: at (-1.809, 0.815, 0.485); force (-0.7, -0.2, 0.0)
O11: at (-0.325, 2.019, 1.656); force (0.3, -0.5, -0.6)
C12: at (-1.436, 2.666, 2.283); force (-0.8, -0.2, -0.4)
H13: at (-1.981, -0.791, -1.549); force (-1.8, 0.1, -2.4)
H14: at (-2.398, -2.482, -1.256); force (-1.8, 0.2, -2.7)
H15: at (-1.008, -2.081, -2.269); force (5.9, -0.4, 7.5)
H16: at (-0.289, -2.790, 0.025); force (-17.8, 24.1, 11.2)
H17: at (-1.260, -1.504, 0.724); force (-77.6, 38.0, 114.3)
H18: at (1.703, -2.377, -1.237); force (0.3, -0.4, 0.4)
H19: at (3.651, -0.864, -1.592); force (0.3, -0.4, -0.1)
H20: at (3.481, 1.496, -0.810); force (0.0, 0.0, 0.2)
H21: at (-1.004, 3.377, 2.975); force (0.3, 0.4, 0.3)
H22: at (-2.049, 1.938, 2.810); force (0.0, 0.2, -0.2)
H23: at (-2.047, 3.173, 1.539); force (0.2, -0.2, 0.3)

## CC(=O)O/C=C/[C@@H](C=O)Oc1ccccc1

Energy above the relaxed shape: 53.0 kcal/mol

C1: at (-2.492, 2.284, 4.825); force (-74.4, -22.6, 15.7)
C2: at (-2.531, 1.911, 3.357); force (147.3, -2.7, 132.1)
O3: at (-3.431, 1.843, 2.679); force (-116.3, -7.9, -105.7)
O4: at (-1.205, 1.572, 3.097); force (-19.0, -16.9, -96.5)
C5: at (-1.021, 1.141, 1.600); force (-92.1, 56.3, 129.2)
C6: at (0.141, 0.774, 1.321); force (26.5, -29.5, -140.4)
C7: at (0.346, 0.490, -0.191); force (31.1, 0.0, 18.1)
C8: at (1.398, 1.461, -0.798); force (-79.2, -1.8, 22.3)
O9: at (1.024, 2.410, -1.418); force (8.0, 22.0, -20.1)
O10: at (0.930, -0.790, -0.292); force (-8.7, -22.3, 14.4)
C11: at (1.008, -1.408, -1.534); force (47.6, -27.6, 148.4)
C12: at (1.639, -2.690, -1.437); force (-27.8, 10.2, -70.2)
C13: at (1.764, -3.369, -2.649); force (3.3, 12.9, -20.0)
C14: at (1.417, -2.736, -3.906); force (-8.6, -7.0, 66.2)
C15: at (0.869, -1.476, -3.771); force (-6.8, 0.2, -90.7)
C16: at (0.672, -0.757, -2.592); force (-22.0, 21.6, -122.5)
H17: at (-3.573, 2.490, 5.163); force (39.5, 2.6, -12.2)
H18: at (-2.182, 1.430, 5.446); force (5.0, 6.3, -11.1)
H19: at (-1.845, 3.098, 4.978); force (15.4, 23.2, 7.5)
H20: at (-1.908, 1.267, 1.031); force (-10.2, -2.4, -6.7)
H21: at (0.932, 0.826, 1.911); force (74.5, -2.4, 62.3)
H22: at (-0.623, 0.595, -0.688); force (5.6, -2.5, -5.3)
H23: at (2.384, 1.277, -0.503); force (47.0, -9.3, 5.6)
H24: at (1.892, -3.147, -0.523); force (3.6, -2.2, 21.7)
H25: at (2.157, -4.371, -2.707); force (2.8, -3.4, 7.1)
H26: at (1.430, -3.298, -4.829); force (4.1, 6.3, 0.0)
H27: at (0.567, -1.034, -4.767); force (5.3, -2.2, 31.7)
H28: at (0.277, 0.230, -2.764); force (-1.6, 1.0, 19.1)

## F/N=C\C=C/c1ccc(C(F)(F)F)cc1

Energy above the relaxed shape: 79.2 kcal/mol

F1: at (3.751, 3.505, -0.296); force (39.0, 47.7, 7.9)
N2: at (3.533, 2.259, -0.815); force (-98.8, -7.9, 32.4)
C3: at (2.281, 2.003, -0.341); force (134.9, -132.3, -113.5)
C4: at (1.498, 2.588, 0.580); force (-79.5, -10.3, 50.3)
C5: at (0.298, 1.935, 0.918); force (89.6, 100.6, 15.3)
C6: at (-0.205, 0.669, 0.551); force (-18.5, 53.8, -58.2)
C7: at (-0.984, 0.714, -0.601); force (-54.2, -153.8, -38.0)
C8: at (-1.559, -0.620, -1.150); force (127.0, 47.4, 182.9)
C9: at (-1.216, -1.789, -0.322); force (3.1, 71.7, -3.7)
C10: at (-1.713, -3.098, -0.713); force (-47.6, 3.0, 13.6)
F11: at (-1.973, -3.183, -1.953); force (4.0, 10.8, -107.1)
F12: at (-1.100, -4.160, -0.388); force (99.4, -58.3, 24.6)
F13: at (-2.868, -3.350, -0.166); force (-87.9, 18.5, 51.4)
C14: at (-0.560, -1.691, 0.910); force (44.4, 50.4, -28.4)
C15: at (0.116, -0.400, 1.254); force (-29.5, -145.8, 45.7)
H16: at (2.120, 0.907, -0.724); force (-12.3, 48.5, 17.7)
H17: at (1.855, 3.452, 1.126); force (-11.7, 4.7, -6.8)
H18: at (-0.192, 2.618, 1.551); force (-33.1, -0.6, 26.8)
H19: at (-1.227, 1.539, -1.188); force (-0.2, 35.6, -8.5)
H20: at (-2.085, -0.661, -1.972); force (-58.6, -6.6, -94.9)
H21: at (-0.331, -2.642, 1.382); force (0.9, 9.8, 9.5)
H22: at (0.751, -0.445, 2.160); force (-10.5, 13.2, -19.0)

## C[S@@](=O)[C@H](C#N)c1ccccc1

Energy above the relaxed shape: 36.1 kcal/mol

C1: at (2.261, -0.818, 0.684); force (-7.4, -12.5, 26.5)
S2: at (2.322, 0.891, 0.204); force (27.9, 11.6, -12.5)
O3: at (2.353, 0.935, -1.279); force (-1.7, -3.2, 7.3)
C4: at (0.657, 1.410, 0.701); force (-49.5, -57.6, 2.8)
C5: at (0.597, 1.324, 2.137); force (7.4, -1.8, 74.4)
N6: at (0.649, 1.227, 3.314); force (-4.9, 3.6, -60.0)
C7: at (-0.497, 0.503, 0.025); force (111.7, 95.3, -10.8)
C8: at (-1.127, -0.447, 0.690); force (-57.9, -70.2, 91.3)
C9: at (-2.086, -1.227, 0.053); force (43.3, 51.0, -98.5)
C10: at (-2.256, -1.004, -1.468); force (-4.5, -40.9, 180.1)
C11: at (-1.589, -0.015, -1.995); force (57.6, 32.8, -1.1)
C12: at (-0.579, 0.690, -1.316); force (-40.0, 12.5, -26.8)
H13: at (2.008, -0.926, 1.778); force (11.0, 5.0, -25.3)
H14: at (3.224, -1.282, 0.440); force (-4.7, 8.4, 4.3)
H15: at (1.489, -1.291, 0.104); force (-7.7, -6.0, -7.1)
H16: at (0.563, 2.427, 0.430); force (-0.8, 23.7, -14.5)
H17: at (-0.965, -0.560, 1.838); force (-6.9, 3.3, -49.9)
H18: at (-2.575, -1.970, 0.565); force (-28.7, -36.5, 20.6)
H19: at (-3.010, -1.581, -1.827); force (-42.2, -30.0, -41.5)
H20: at (-1.730, 0.192, -2.976); force (-8.2, 16.7, -67.7)
H21: at (-0.097, 1.494, -1.861); force (6.2, -5.1, 8.5)

## C=C[C@@H]1C(=O)NC(=O)[C@H]1C(C)=O

Energy above the relaxed shape: 120.8 kcal/mol

C1: at (2.040, -1.941, 0.606); force (-408.2, 342.5, -116.1)
C2: at (1.634, -1.379, -0.566); force (51.8, -49.8, -25.3)
C3: at (0.496, -0.488, -0.982); force (28.2, -16.1, 67.0)
C4: at (0.862, 0.400, -2.090); force (-57.0, 84.6, 122.3)
O5: at (1.544, 0.383, -2.991); force (100.7, -52.2, -145.7)
N6: at (0.374, 1.635, -1.693); force (-86.4, 145.9, 43.1)
C7: at (-0.352, 1.674, -0.436); force (-31.6, 62.5, 26.0)
O8: at (-0.922, 2.643, 0.217); force (60.0, -81.7, -84.4)
C9: at (-0.228, 0.295, 0.123); force (39.9, 8.0, 10.7)
C10: at (-1.520, -0.380, 0.685); force (135.2, 249.4, 160.1)
C11: at (-1.969, 0.262, 2.045); force (-41.8, -81.6, -58.6)
O12: at (-1.989, -1.161, 0.090); force (-148.6, -233.2, -156.5)
H13: at (1.351, -1.600, 1.486); force (28.1, -13.2, -29.6)
H14: at (2.622, -2.452, 0.893); force (333.6, -285.1, 124.8)
H15: at (2.183, -1.703, -1.496); force (-7.2, 8.4, 22.6)
H16: at (-0.231, -1.058, -1.398); force (-53.8, -56.8, -28.2)
H17: at (0.329, 2.646, -2.222); force (13.8, -87.3, 27.8)
H18: at (0.473, 0.487, 0.957); force (-5.3, -8.4, -2.5)
H19: at (-1.227, -0.049, 2.682); force (36.4, -12.9, 46.3)
H20: at (-2.959, -0.159, 2.307); force (14.0, 9.0, 0.8)
H21: at (-1.954, 1.269, 1.919); force (-1.8, 67.7, -4.3)

## CC(=O)N/C=C(/O)CC1CCC1

Energy above the relaxed shape: 10.1 kcal/mol

C1: at (0.261, -1.331, 3.747); force (28.3, 17.5, 3.5)
C2: at (1.109, -1.659, 2.563); force (28.4, -24.6, -12.1)
O3: at (2.225, -2.197, 2.636); force (-29.6, 17.0, 5.1)
N4: at (0.555, -1.348, 1.373); force (27.2, -10.1, -53.7)
C5: at (1.231, -1.585, 0.095); force (29.8, -11.7, 99.5)
C6: at (0.770, -1.247, -1.065); force (-44.0, 7.6, -45.4)
O7: at (1.473, -1.484, -2.209); force (-33.4, 17.3, -19.2)
C8: at (-0.596, -0.650, -1.359); force (31.4, 17.7, -38.9)
C9: at (-0.457, 0.848, -1.722); force (-0.7, -3.7, 7.6)
C10: at (-1.745, 1.692, -1.946); force (2.1, -20.3, 55.8)
C11: at (-1.044, 2.859, -1.244); force (14.9, 5.9, 25.7)
C12: at (-0.041, 1.816, -0.579); force (-17.4, 15.9, -23.4)
H13: at (0.731, -0.455, 4.200); force (-5.6, 0.9, 1.8)
H14: at (0.382, -2.122, 4.443); force (-3.0, -16.9, 15.2)
H15: at (-0.765, -1.129, 3.539); force (-14.5, 1.6, -5.1)
H16: at (-0.326, -0.913, 1.325); force (-20.6, 9.7, 4.6)
H17: at (2.234, -2.017, 0.273); force (-17.7, 6.2, -6.1)
H18: at (2.315, -1.824, -2.005); force (34.5, -13.8, 10.2)
H19: at (-1.265, -0.730, -0.549); force (-15.8, -4.2, 26.2)
H20: at (-1.062, -1.171, -2.210); force (7.1, -0.6, 6.0)
H21: at (0.214, 1.012, -2.566); force (0.6, -6.9, -0.6)
H22: at (-2.075, 1.843, -2.925); force (-14.2, 2.6, -33.5)
H23: at (-2.567, 1.279, -1.290); force (15.4, 10.4, -17.9)
H24: at (-1.608, 3.516, -0.551); force (4.0, -11.0, -10.5)
H25: at (-0.506, 3.500, -1.943); force (-0.8, -2.1, -1.3)
H26: at (1.001, 2.090, -0.445); force (1.8, 0.4, -5.3)
H27: at (-0.411, 1.482, 0.372); force (-8.2, -4.7, 11.8)

## NCCC(=O)C(=O)CCO

Energy above the relaxed shape: 100.2 kcal/mol

N1: at (1.070, -0.527, -1.571); force (99.4, 28.2, -37.7)
C2: at (-0.316, -0.518, -1.819); force (-15.8, -53.4, -154.4)
C3: at (-1.069, -1.398, -0.906); force (-75.4, -17.4, 2.1)
C4: at (-0.799, -0.919, 0.458); force (-30.5, 73.9, -15.7)
O5: at (-0.533, -1.556, 1.392); force (29.4, -82.4, 78.4)
C6: at (-1.088, 0.587, 0.780); force (136.7, -98.6, 94.9)
O7: at (-1.821, 1.069, 0.080); force (-143.9, 115.3, -116.4)
C8: at (-0.288, 1.188, 1.949); force (43.0, 38.4, -220.4)
C9: at (1.169, 0.860, 1.645); force (30.4, 113.6, 90.7)
O10: at (1.744, 1.414, 0.530); force (3.7, 39.0, -16.7)
H11: at (1.486, -1.517, -1.462); force (-21.6, 52.2, -13.5)
H12: at (1.653, 0.065, -2.441); force (-50.1, -60.6, 76.5)
H13: at (-0.720, 0.497, -2.092); force (9.3, -28.0, 18.8)
H14: at (-0.420, -1.254, -3.050); force (-8.1, 50.8, 65.4)
H15: at (-0.825, -2.485, -0.918); force (3.7, 19.6, -8.4)
H16: at (-2.266, -1.345, -1.120); force (67.0, 2.1, 11.3)
H17: at (-0.603, 0.794, 2.716); force (-62.5, -97.5, 188.2)
H18: at (-0.547, 2.208, 1.956); force (6.3, 32.6, -1.1)
H19: at (1.488, -0.110, 1.712); force (1.5, -59.4, 16.4)
H20: at (1.672, 1.528, 2.566); force (-15.2, -48.4, -46.6)
H21: at (1.621, 0.872, -0.240); force (-7.2, -20.0, -11.8)